Computed conformers (isolated molecules, atoms numbered as in the SMILES, hydrogens last, ±0.1 kcal/mol)

CC(C)[C@]1(O[C@H](C)c2nnc[nH]2)CCCC[C@H]1CCO:

conformer: shape | energy above the lowest (kcal/mol)
1: C1-C2-C4-O5 83°; C2-C4-O5-C6 -66°; C4-O5-C6-C7 -144°; O5-C6-C8-N9 -155°; C16-C17-C18-C19 -72°; C2 on C4 equatorial; O5 on C4 axial; C18 on C17 equatorial | 0.00
2: C1-C2-C4-O5 -61°; C2-C4-O5-C6 -53°; C4-O5-C6-C7 -131°; O5-C6-C8-N9 -139°; C16-C17-C18-C19 38°; hydrogen bond N12-H···O20 2.04 Å; hydrogen bond O20-H···O5 1.73 Å | 0.94
3: C1-C2-C4-O5 -162°; C2-C4-O5-C6 -55°; C4-O5-C6-C7 -102°; O5-C6-C8-N9 -177°; C16-C17-C18-C19 -85°; C2 on C4 equatorial; O5 on C4 axial; C18 on C17 equatorial | 1.72
4: C1-C2-C4-O5 77°; C2-C4-O5-C6 -72°; C4-O5-C6-C7 -108°; O5-C6-C8-N9 -139°; C16-C17-C18-C19 -159°; hydrogen bond N12-H···O20 1.92 Å | 3.44

CC(C)[C@]1(O[C@@H](C)c2nnc[nH]2)CCCC[C@@H]1CCO:

1: C1-C2-C4-O5 77°; C2-C4-O5-C6 175°; C4-O5-C6-C7 133°; O5-C6-C8-N9 127°; C16-C17-C18-C19 74°; C2 on C4 axial; O5 on C4 equatorial; C18 on C17 equatorial; hydrogen bond O20-H···N10 2.25 Å | 0.00
2: C1-C2-C4-O5 98°; C2-C4-O5-C6 -71°; C4-O5-C6-C7 151°; O5-C6-C8-N9 144°; C16-C17-C18-C19 163°; C2 on C4 axial; O5 on C4 equatorial; C18 on C17 equatorial | 4.81
3: C1-C2-C4-O5 -151°; C2-C4-O5-C6 -73°; C4-O5-C6-C7 107°; O5-C6-C8-N9 131°; C16-C17-C18-C19 171°; C2 on C4 axial; O5 on C4 equatorial; C18 on C17 equatorial; hydrogen bond N12-H···O20 2.27 Å; hydrogen bond O20-H···O5 1.92 Å | 5.02
4: C1-C2-C4-O5 83°; C2-C4-O5-C6 -177°; C4-O5-C6-C7 114°; O5-C6-C8-N9 159°; C16-C17-C18-C19 -42°; C2 on C4 axial; O5 on C4 equatorial; C18 on C17 equatorial | 6.89
5: C1-C2-C4-O5 -169°; C2-C4-O5-C6 152°; C4-O5-C6-C7 77°; O5-C6-C8-N9 -176°; C16-C17-C18-C19 76°; C2 on C4 axial; O5 on C4 equatorial; C18 on C17 equatorial | 7.41